# Calculated vibrations (isolated molecules, harmonic)

## C=C[C@H](C#N)N/C=C\c1ccncc1, C11H11N3

Vibrational wavenumbers, cm⁻¹: 26, 34, 60, 84, 110, 157, 192, 207, 240, 287, 353, 387, 408, 432, 498, 550, 567, 618, 654, 677, 690, 734, 753, 773, 825, 864, 891, 896, 958, 972, 985, 994, 1004, 1010, 1015, 1091, 1100, 1117, 1134, 1162, 1225, 1245, 1259, 1283, 1319, 1330, 1351, 1362, 1436, 1441, 1457, 1495, 1535, 1593, 1645, 1695, 1704, 2285, 3049, 3155, 3169, 3173, 3174, 3183, 3194, 3196, 3197, 3251, 3541
Zero-point energy: 125.0 kcal/mol
Entropy at 298.15 K (vibrations below 60 cm^-1 counted as 60): 477.2 J/(mol K)
Rotational constants (GHz): 1.326, 0.336, 0.311

## C=C[C@H](C)N/C=C/Br, C6H10BrN

Vibrational wavenumbers, cm⁻¹: 60, 71, 120, 146, 230, 238, 258, 289, 331, 374, 439, 517, 566, 695, 726, 818, 859, 933, 943, 949, 993, 1014, 1105, 1141, 1199, 1226, 1255, 1315, 1332, 1340, 1349, 1411, 1461, 1496, 1503, 1520, 1683, 1692, 3032, 3038, 3113, 3135, 3140, 3143, 3188, 3235, 3257, 3610
Zero-point energy: 93.6 kcal/mol
Entropy at 298.15 K (vibrations below 60 cm^-1 counted as 60): 415.3 J/(mol K)
Rotational constants (GHz): 3.075, 0.524, 0.465

## C=C[C@H](C)N/C=C\C1CC1, C9H15N

Vibrational wavenumbers, cm⁻¹: 36, 55, 77, 95, 134, 205, 244, 284, 290, 339, 349, 418, 517, 553, 647, 678, 727, 746, 786, 829, 835, 856, 934, 943, 965, 975, 987, 1013, 1025, 1049, 1079, 1085, 1131, 1138, 1173, 1180, 1207, 1216, 1227, 1289, 1310, 1344, 1347, 1365, 1410, 1421, 1460, 1469, 1488, 1504, 1510, 1511, 1695, 1703, 2972, 3035, 3111, 3127, 3135, 3136, 3141, 3147, 3153, 3175, 3195, 3224, 3236, 3240, 3559
Zero-point energy: 139.3 kcal/mol
Entropy at 298.15 K (vibrations below 60 cm^-1 counted as 60): 439.2 J/(mol K)
Rotational constants (GHz): 2.824, 0.620, 0.542

## C=C[C@H](C)N/C=C\CC, C8H15N

Vibrational wavenumbers, cm⁻¹: 38, 42, 80, 92, 167, 206, 244, 258, 297, 334, 340, 430, 509, 524, 620, 666, 727, 742, 805, 852, 882, 944, 961, 976, 997, 1022, 1034, 1079, 1095, 1115, 1172, 1194, 1218, 1285, 1304, 1309, 1341, 1347, 1352, 1406, 1410, 1416, 1459, 1485, 1500, 1503, 1504, 1514, 1518, 1695, 1711, 2974, 3010, 3034, 3035, 3070, 3111, 3111, 3116, 3133, 3141, 3154, 3177, 3196, 3236, 3564
Zero-point energy: 135.5 kcal/mol
Entropy at 298.15 K (vibrations below 60 cm^-1 counted as 60): 433.5 J/(mol K)
Rotational constants (GHz): 3.061, 0.744, 0.647